**Geometry of CC(C)[C@H]1C[C@H](C(=O)O)[C@H](C(=O)O[C@H]2Cc3ccccc3S2)CN1, C18H23NO4S, calculated (isolated molecules, Å, at the energy minimum)**

Rotational constants (GHz): 0.449, 0.105, 0.102

47
CC(C)[C@H]1C[C@H](C(=O)O)[C@H](C(=O)O[C@H]2Cc3ccccc3S2)CN1 C18H23NO4S
O -1.314 1.734 2.221
N 1.511 2.857 -0.718
H -0.029 -5.461 4.874
C -1.289 0.574 -1.466
C 1.983 2.289 -4.443
C -2.339 -0.685 2.349
H -3.064 0.124 2.350
C 2.355 2.679 -3.017
C -2.007 -4.431 2.318
C -1.259 -5.286 3.125
C -2.910 -2.035 1.939
H 1.145 0.807 0.932
C -1.451 -2.604 3.780
C -0.614 -4.794 4.255
H 0.304 2.576 -2.436
H 2.712 2.687 -5.149
O -1.415 -0.098 -2.629
H -0.557 3.043 -0.211
H 1.000 2.670 -4.719
C -0.699 -3.446 4.591
C 1.199 0.736 -1.816
C 0.072 0.366 -0.843
H -0.184 -3.060 5.460
O -2.189 1.228 -1.005
C 3.744 2.164 -2.658
C 1.274 2.244 -2.023
H 4.493 2.626 -3.302
H -2.311 0.077 -2.945
H -1.177 -6.332 2.869
H 2.141 0.398 -1.383
H 0.132 -0.702 -0.628
H 1.971 1.205 -4.563
H 1.050 0.219 -2.762
C -2.109 -3.088 2.649
S -1.689 -0.878 4.033
C 0.387 2.654 0.190
H 0.585 3.165 1.129
C -0.879 0.918 1.454
H -3.952 -2.084 2.262
H 3.992 2.385 -1.622
H 2.380 3.774 -2.971
O -1.294 -0.369 1.424
H -2.510 -4.813 1.439
C 0.225 1.163 0.455
H 3.810 1.085 -2.804
H -2.882 -2.133 0.855
H 1.658 3.851 -0.841